## Calculated enthalpies of isomers (gas phase, 298.15 K)

### C11H21N5O2S (±0.3 kcal/mol)

| isomer | relative enthalpy (kcal/mol) |
| --- | --- |
| CC[C@@H]1CCC[C@@](O)([C@H](O)NCc2nnsn2)[C@H]1N | 1.7 |
| CC[C@@H]1CCC[C@@](O)([C@@H](O)NCc2nnsn2)[C@H]1N | 0.8 |
| CC[C@@H]1CCC[C@](O)([C@@H](O)NCc2nnsn2)[C@@H]1N | 0.4 |
| CC[C@@H]1CCC[C@@](O)([C@@H](O)NCc2nnsn2)[C@@H]1N | 0.0 |

### C6H11NO3S (±0.2 kcal/mol)

| isomer | relative enthalpy (kcal/mol) |
| --- | --- |
| CS(=O)(=O)C/C=C/C(=O)CN | 0.5 |
| CS(=O)(=O)C/C=C\C(=O)CN | 0.0 |

### C8H17ClO (±0.5 kcal/mol)

| isomer | relative enthalpy (kcal/mol) |
| --- | --- |
| COC[C@@H](Cl)CCC(C)C | 13.2 |
| COC[C@@H](Cl)CC(C)(C)C | 12.4 |
| COCCC[C@@H](Cl)C(C)C | 11.9 |
| CC(C)(C)[C@@H](CO)CCCl | 5.9 |
| CC(C)(C)[C@@H](Cl)CCCO | 1.6 |
| CC(C)(C)CC[C@@H](Cl)CO | 0.0 |

### C10H14BN (±0.5 kcal/mol)

| isomer | relative enthalpy (kcal/mol) |
| --- | --- |
| B(Cc1ccncc1)C1CCC1 | 20.0 |
| B(CC1CCC1)c1ccncc1 | 19.2 |
| C=C(C)BCc1ccc(N)cc1 | 4.2 |
| C=C(C)CBc1ccc(N)cc1 | 0.0 |

### C15H22N6OS (±0.3 kcal/mol)

| isomer | relative enthalpy (kcal/mol) |
| --- | --- |
| CC(=O)N[C@@H]1NC[C@H](Nc2nnc3c(n2)CCS3)[C@H]2CCC[C@@H]12 | 4.0 |
| CC(=O)N[C@@H]1NC[C@@H](Nc2nnc3c(n2)CCS3)[C@H]2CCC[C@@H]12 | 1.4 |
| CC(=O)N[C@@H]1NC[C@@H](Nc2nnc3c(n2)CCS3)[C@H]2CCC[C@H]12 | 0.5 |
| CC(=O)N[C@@H]1NC[C@H](Nc2nnc3c(n2)CCS3)[C@@H]2CCC[C@@H]12 | 0.0 |

### C5H12N2OS (±0.4 kcal/mol)

| isomer | relative enthalpy (kcal/mol) |
| --- | --- |
| CN(C)COC(=S)CN | 36.1 |
| CN(C)CC(=O)SCN | 25.1 |
| NCCSC(=O)CCN | 14.5 |
| CSCC(=O)NCCN | 7.5 |
| CSC[C@@H](N)CC(N)=O | 0.0 |

### C5H7F2NO3 (±0.2 kcal/mol)

| isomer | relative enthalpy (kcal/mol) |
| --- | --- |
| O=C(CCO)O/N=C\C(F)F | 2.6 |
| O=C(CCO)O/N=C/C(F)F | 0.0 |

### C13H14O5 (±0.8 kcal/mol)

| isomer | relative enthalpy (kcal/mol) |
| --- | --- |
| COc1ccc(C(=O)CCC(=O)CC(=O)O)cc1 | 1.8 |
| COc1cc(CC(C)=O)c(C(C)=O)cc1C(=O)O | 0.0 |